# Calculated heats of reaction (isolated molecules, 298.15 K, machine-learned potential, ±4 kJ/mol)

{"reaction": "C=C(COC=CC#N)c1ccccc1 + 1,3-butadiene, C=CC=C -> N#CC=COCC1(c2ccccc2)CC=CCC1", "type": "Diels-Alder reaction with 1,3-butadiene", "heat_of_reaction_kj_per_mol": -158.3, "gibbs_energy_of_reaction_kj_per_mol": -95.0}
{"reaction": "C=C(COC=CC#N)c1ccccc1 + water, O -> C=C(COC=CC(N)=O)c1ccccc1", "type": "addition of water to the C≡N bond", "heat_of_reaction_kj_per_mol": -74.6, "gibbs_energy_of_reaction_kj_per_mol": -27.2}